Calculated geometry (gas phase, Å, at the energy minimum):

C=C[C@]12CNC[C@H](NC)C[C@H]1NCN2CN(C)C, C13H27N5

Rotational constants (GHz): 0.834, 0.245, 0.232

45
C=C[C@]12CNC[C@H](NC)C[C@H]1NCN2CN(C)C C13H27N5
C -2.929 -0.442 1.214
C -1.632 -0.743 1.284
C -0.558 -0.388 0.285
C 0.451 0.503 1.030
N 1.391 1.172 0.139
C 1.022 2.546 -0.174
C -0.012 2.620 -1.292
N -0.431 4.010 -1.457
C 0.587 4.864 -2.052
C -1.260 1.787 -1.014
C -1.101 0.271 -1.008
N -0.267 -0.245 -2.098
C -0.093 -1.622 -1.697
N 0.166 -1.571 -0.255
C -0.001 -2.834 0.411
N 0.708 -2.862 1.679
C 0.337 -4.046 2.431
C 2.145 -2.826 1.468
H -3.596 -0.708 2.023
H -3.370 0.075 0.374
H -1.264 -1.248 2.172
H 0.991 -0.147 1.718
H -0.100 1.239 1.631
H 2.314 1.153 0.542
H 1.924 3.071 -0.489
H 0.612 3.077 0.696
H 0.459 2.247 -2.214
H -1.252 4.025 -2.047
H 1.045 4.429 -2.951
H 1.379 5.065 -1.334
H 0.140 5.819 -2.320
H -1.701 2.112 -0.068
H -1.984 2.029 -1.797
H -2.092 -0.157 -1.180
H 0.645 0.190 -1.993
H 0.743 -2.088 -2.218
H -1.011 -2.179 -1.933
H -1.054 -3.076 0.616
H 0.383 -3.612 -0.272
H 0.601 -4.976 1.904
H -0.737 -4.047 2.613
H 0.851 -4.044 3.391
H 2.505 -3.733 0.958
H 2.653 -2.747 2.428
H 2.396 -1.964 0.854

C=C[C@]12CNC[C@@H](NC)C[C@@H]1NCN2CN(C)C, C13H27N5

Rotational constants (GHz): 0.825, 0.236, 0.234

45
C=C[C@]12CNC[C@@H](NC)C[C@@H]1NCN2CN(C)C C13H27N5
C -1.940 2.153 0.433
C -0.922 1.665 -0.276
C -0.230 0.324 -0.137
C -0.639 -0.491 1.096
N 0.320 -0.414 2.195
C 0.687 0.919 2.670
C 2.027 1.350 2.054
N 3.086 0.373 2.295
C 3.561 0.363 3.670
C 1.908 1.628 0.558
C 1.293 0.505 -0.262
N 1.443 0.785 -1.698
C 0.368 0.095 -2.410
N -0.462 -0.483 -1.358
C -1.840 -0.663 -1.744
N -1.939 -1.685 -2.767
C -1.549 -2.986 -2.253
C -3.290 -1.732 -3.291
H -2.380 1.633 1.271
H -2.362 3.117 0.185
H -0.541 2.263 -1.098
H -0.683 -1.534 0.781
H -1.649 -0.203 1.409
H -0.028 -0.972 2.960
H 0.797 0.876 3.754
H -0.082 1.668 2.454
H 2.336 2.282 2.537
H 2.698 -0.538 2.078
H 4.324 -0.406 3.781
H 4.023 1.324 3.897
H 2.784 0.178 4.423
H 1.327 2.538 0.395
H 2.913 1.812 0.177
H 1.745 -0.454 0.013
H 2.349 0.479 -2.020
H -0.205 0.808 -3.022
H 0.729 -0.692 -3.074
H -2.418 -0.932 -0.843
H -2.280 0.256 -2.156
H -2.214 -3.322 -1.441
H -1.593 -3.718 -3.057
H -0.534 -2.936 -1.869
H -3.345 -2.470 -4.089
H -3.563 -0.760 -3.700
H -4.029 -2.004 -2.521

C=C[C@]12CSCC[C@H]1NC[C@H]2Cl, C9H14ClNS

Rotational constants (GHz): 1.066, 0.589, 0.532

26
C=C[C@]12CSCC[C@H]1NC[C@H]2Cl C9H14ClNS
C 0.302 -1.035 -2.830
C -0.277 -0.287 -1.891
C -0.103 -0.431 -0.408
C -1.462 -0.659 0.276
S -2.571 0.760 0.181
C -1.486 1.932 1.022
C -0.163 2.083 0.293
C 0.633 0.789 0.197
N 1.038 0.308 1.526
C 1.268 -1.142 1.454
C 0.894 -1.513 0.020
Cl 0.299 -3.189 -0.104
H 0.107 -0.844 -3.876
H 0.960 -1.860 -2.598
H -0.959 0.500 -2.192
H -1.976 -1.490 -0.203
H -1.320 -0.911 1.327
H -1.325 1.597 2.046
H -2.023 2.879 1.048
H 0.457 2.818 0.815
H -0.341 2.469 -0.713
H 1.501 0.978 -0.451
H 1.855 0.800 1.854
H 0.625 -1.671 2.158
H 2.300 -1.419 1.673
H 1.768 -1.462 -0.626

C=C[C@]12CSCC[C@@H]1NC[C@H]2Cl, C9H14ClNS

Rotational constants (GHz): 0.989, 0.613, 0.540

26
C=C[C@]12CSCC[C@@H]1NC[C@H]2Cl C9H14ClNS
C -0.492 -1.840 1.802
C -0.845 -0.703 1.199
C 0.065 0.322 0.568
C -0.530 1.722 0.728
S -2.141 1.871 -0.093
C -1.687 1.296 -1.749
C -0.989 -0.061 -1.757
C 0.280 0.016 -0.940
N 1.121 -1.169 -0.972
C 2.110 -0.928 0.087
C 1.506 0.111 1.077
Cl 2.492 1.612 1.061
H 0.536 -2.155 1.928
H -1.249 -2.497 2.207
H -1.900 -0.471 1.121
H -0.707 1.973 1.774
H 0.148 2.464 0.313
H -2.626 1.258 -2.300
H -1.051 2.045 -2.224
H -0.736 -0.330 -2.784
H -1.653 -0.832 -1.363
H 0.884 0.847 -1.329
H 0.547 -1.963 -0.707
H 2.370 -1.858 0.589
H 3.017 -0.514 -0.348
H 1.527 -0.216 2.111

C=C[C@]12Cc3ccncc3[C@H](S(C)(=O)=O)[C@H]1CCS2, C14H17NO2S2

Rotational constants (GHz): 0.429, 0.342, 0.250

36
C=C[C@]12Cc3ccncc3[C@H](S(C)(=O)=O)[C@H]1CCS2 C14H17NO2S2
C -3.226 -2.581 -0.247
C -1.967 -2.221 -0.482
C -1.353 -0.853 -0.306
C -0.650 -0.465 -1.618
C 0.055 0.844 -1.468
C 0.027 1.847 -2.429
C 0.655 3.058 -2.166
N 1.274 3.338 -1.016
C 1.294 2.371 -0.099
C 0.728 1.111 -0.277
C 0.834 0.055 0.778
S 2.278 -1.000 0.506
C 3.644 0.111 0.371
O 2.456 -1.777 1.700
O 2.125 -1.670 -0.755
C -0.380 -0.903 0.902
C -1.214 -0.570 2.136
C -1.981 0.700 1.805
S -2.594 0.440 0.116
H -3.539 -3.603 -0.407
H -3.960 -1.868 0.100
H -1.258 -2.965 -0.835
H -1.386 -0.409 -2.421
H 0.068 -1.248 -1.870
H -0.492 1.696 -3.365
H 0.647 3.848 -2.905
H 1.787 2.613 0.837
H 1.040 0.514 1.748
H 3.710 0.715 1.272
H 4.516 -0.534 0.287
H 3.534 0.725 -0.517
H -0.004 -1.924 0.989
H -0.587 -0.457 3.022
H -1.917 -1.383 2.316
H -2.827 0.865 2.468
H -1.337 1.580 1.830

C=C[C@]12Cc3ccncc3[C@H](S(C)(=O)=O)[C@@H]1CCS2, C14H17NO2S2

Rotational constants (GHz): 0.452, 0.327, 0.241

36
C=C[C@]12Cc3ccncc3[C@H](S(C)(=O)=O)[C@@H]1CCS2 C14H17NO2S2
C 1.773 -2.108 -0.050
C 1.798 -0.835 0.349
C 0.848 -0.198 1.323
C -0.370 -1.054 1.637
C -1.383 -1.028 0.517
C -2.328 -2.048 0.408
C -3.318 -1.972 -0.557
N -3.446 -0.942 -1.402
C -2.542 0.028 -1.300
C -1.480 0.032 -0.390
C -0.482 1.167 -0.405
S 0.394 1.264 -2.016
C 0.330 -0.327 -2.784
O 1.776 1.584 -1.791
O -0.414 2.144 -2.814
C 0.337 1.185 0.888
C 1.465 2.189 1.081
C 1.897 1.990 2.529
S 1.818 0.189 2.844
H 2.534 -2.484 -0.719
H 1.014 -2.809 0.269
H 2.587 -0.189 -0.016
H -0.096 -2.082 1.872
H -0.843 -0.649 2.534
H -2.292 -2.894 1.081
H -4.050 -2.762 -0.655
H -2.650 0.859 -1.989
H -1.025 2.114 -0.471
H -0.688 -0.556 -3.078
H 0.964 -0.208 -3.662
H 0.738 -1.078 -2.116
H -0.418 1.444 1.644
H 2.288 1.993 0.401
H 1.127 3.211 0.907
H 2.913 2.329 2.712
H 1.224 2.499 3.218